Relaxed molecules, computed positions (bohr). Atoms in the order of the SMILES, hydrogens last

| atom | x (bohr) | y (bohr) | z (bohr) |
| --- | --- | --- | --- |
| O1 | -0.769 | -0.469 | -1.810 |
| C2 | 0.405 | 0.600 | -0.180 |
| O3 | 0.488 | 3.048 | 0.245 |
| C4 | -1.120 | 4.483 | -1.445 |
| O5 | -0.272 | 4.418 | -3.900 |
| O6 | 1.918 | -0.561 | 1.514 |
| C7 | 1.865 | -3.177 | 1.388 |
| N8 | -0.476 | -4.216 | 2.652 |
| O9 | -2.055 | -2.747 | 3.432 |
| O10 | -0.550 | -6.515 | 2.761 |
| H11 | -3.028 | 3.742 | -1.242 |
| H12 | -0.967 | 6.402 | -0.755 |
| H13 | -0.705 | 2.790 | -4.581 |
| H14 | 3.453 | -3.901 | 2.452 |
| H15 | 1.809 | -3.894 | -0.532 |

Bonds of each atom but hydrogen, with their lengths:
O1: C2 2.276
C2: O1 2.276, O3 2.486, O6 2.551
O3: C2 2.486, C4 2.739
C4: O3 2.739, O5 2.598, H11 2.057, H12 2.045
O5: C4 2.598, H13 1.817
O6: C2 2.551, C7 2.620
C7: O6 2.620, N8 2.856, H14 2.044, H15 2.050
N8: C7 2.856, O9 2.293, O10 2.303
O9: N8 2.293
O10: N8 2.303

Double bonds: O1=C2, N8=O9

SMILES: O=C(OCO)OC[N+](=O)[O-]


| atom | x (bohr) | y (bohr) | z (bohr) |
| --- | --- | --- | --- |
| C1 | -0.930 | -5.939 | 0.204 |
| C2 | -1.271 | -4.178 | -1.199 |
| C3 | -1.691 | -1.944 | -2.803 |
| N4 | -1.496 | 0.443 | -1.459 |
| C5 | -3.409 | 0.787 | 0.464 |
| C6 | 0.967 | 1.099 | -0.781 |
| C7 | 1.706 | 2.289 | 1.326 |
| C8 | 4.389 | 3.072 | 1.761 |
| H9 | -0.618 | -7.502 | 1.424 |
| H10 | -3.563 | -2.062 | -3.655 |
| H11 | -0.317 | -1.938 | -4.337 |
| H12 | -3.051 | -0.362 | 2.151 |
| H13 | -5.240 | 0.268 | -0.317 |
| H14 | -3.471 | 2.767 | 1.014 |
| H15 | 2.355 | 0.618 | -2.210 |
| H16 | 0.345 | 2.742 | 2.781 |
| H17 | 5.126 | 2.272 | 3.511 |
| H18 | 5.599 | 2.444 | 0.218 |
| H19 | 4.569 | 5.122 | 1.910 |

Bonds of each atom but hydrogen, with their lengths:
C1: C2 2.277, H9 2.007
C2: C1 2.277, C3 2.782
C3: C2 2.782, N4 2.746, H10 2.060, H11 2.059
N4: C3 2.746, C5 2.734, C6 2.637
C5: N4 2.734, H12 2.072, H13 2.057, H14 2.056
C6: N4 2.637, C7 2.530, H15 2.049
C7: C6 2.530, C8 2.829, H16 2.043
C8: C7 2.829, H17 2.061, H18 2.059, H19 2.063

Double bond: C6=C7
Triple bond: C1#C2

SMILES: C#CCN(C)/C=C/C


| atom | x (bohr) | y (bohr) | z (bohr) |
| --- | --- | --- | --- |
| C1 | -0.511 | 2.239 | -8.354 |
| O2 | 1.423 | 0.545 | -7.613 |
| C3 | 1.242 | -0.460 | -5.260 |
| C4 | -0.758 | -0.026 | -3.606 |
| C5 | -0.737 | -1.138 | -1.222 |
| C6 | 1.255 | -2.670 | -0.429 |
| C7 | 1.362 | -3.839 | 2.083 |
| C8 | 0.611 | -2.834 | 4.297 |
| C9 | -0.340 | -0.288 | 4.677 |
| C10 | -1.237 | 0.526 | 6.899 |
| C11 | -2.193 | 3.157 | 7.397 |
| C12 | -2.319 | 4.714 | 5.118 |
| N13 | -2.420 | 5.906 | 3.291 |
| C14 | 3.210 | -3.136 | -2.157 |
| C15 | 3.222 | -2.044 | -4.528 |
| H16 | -0.628 | 3.839 | -7.060 |
| H17 | -2.339 | 1.292 | -8.442 |
| H18 | 0.005 | 2.904 | -10.223 |
| H19 | -2.335 | 1.148 | -4.141 |
| H20 | -2.334 | -0.833 | 0.013 |
| H21 | 2.190 | -5.714 | 2.143 |
| H22 | 0.786 | -3.991 | 5.978 |
| H23 | -0.270 | 1.007 | 3.095 |
| H24 | -1.308 | -0.744 | 8.504 |
| H25 | -4.082 | 3.086 | 8.223 |
| H26 | -0.990 | 4.115 | 8.774 |
| H27 | 4.757 | -4.358 | -1.609 |
| H28 | 4.741 | -2.387 | -5.847 |

Bonds of each atom but hydrogen, with their lengths:
C1: O2 2.676, H16 2.061, H17 2.061, H18 2.050
O2: C1 2.676, C3 2.565
C3: O2 2.565, C4 2.631, C15 2.639
C4: C3 2.631, C5 2.631, H19 2.038
C5: C4 2.631, C6 2.635, H20 2.042
C6: C5 2.635, C7 2.773, C14 2.651
C7: C6 2.773, C8 2.545, H21 2.051
C8: C7 2.545, C9 2.744, H22 2.048
C9: C8 2.744, C10 2.531, H23 2.046
C10: C9 2.531, C11 2.843, H24 2.048
C11: C10 2.843, C12 2.763, H25 2.063, H26 2.064
C12: C11 2.763, N13 2.184
N13: C12 2.184
C14: C6 2.651, C15 2.610, H27 2.046
C15: C3 2.639, C14 2.610, H28 2.041

Double bonds: C7=C8, C9=C10
Triple bond: C12#N13
Aromatic bonds: C3:C4, C3:C15, C4:C5, C5:C6, C6:C14, C14:C15

SMILES: COc1ccc(/C=C\C=C\CC#N)cc1


| atom | x (bohr) | y (bohr) | z (bohr) |
| --- | --- | --- | --- |
| N1 | -1.852 | -6.159 | 1.048 |
| C2 | -0.387 | -4.802 | -0.648 |
| C3 | -0.172 | -2.268 | -0.781 |
| C4 | -1.527 | -0.522 | 0.836 |
| C5 | -1.505 | 2.018 | 0.666 |
| C6 | -0.034 | 3.541 | -1.212 |
| C7 | 2.454 | 4.468 | -0.086 |
| O8 | 4.090 | 2.445 | 0.534 |
| H9 | -2.319 | -7.909 | 0.484 |
| H10 | -3.329 | -5.235 | 1.806 |
| H11 | 0.745 | -5.968 | -1.887 |
| H12 | 1.139 | -1.525 | -2.155 |
| H13 | -2.654 | -1.327 | 2.346 |
| H14 | -2.578 | 3.075 | 2.053 |
| H15 | -1.141 | 5.185 | -1.788 |
| H16 | 0.373 | 2.443 | -2.905 |
| H17 | 2.076 | 5.639 | 1.578 |
| H18 | 3.468 | 5.621 | -1.455 |
| H19 | 3.151 | 1.283 | 1.568 |

Bonds of each atom but hydrogen, with their lengths:
N1: C2 2.620, H9 1.897, H10 1.900
C2: N1 2.620, C3 2.547, H11 2.044
C3: C2 2.547, C4 2.738, H12 2.039
C4: C3 2.738, C5 2.546, H13 2.049
C5: C4 2.546, C6 2.830, H14 2.048
C6: C5 2.830, C7 2.884, H15 2.064, H16 2.059
C7: C6 2.884, O8 2.675, H17 2.070, H18 2.057
O8: C7 2.675, H19 1.817

Double bonds: C2=C3, C4=C5

SMILES: N/C=C\C=C/CCO


| atom | x (bohr) | y (bohr) | z (bohr) |
| --- | --- | --- | --- |
| C1 | 5.090 | -2.651 | -2.374 |
| C2 | 3.158 | -2.713 | -0.753 |
| C3 | 2.404 | -5.074 | 0.621 |
| C4 | 1.652 | -0.346 | -0.236 |
| N5 | 1.836 | 0.289 | 2.448 |
| C6 | -1.147 | -0.701 | -0.905 |
| C7 | -2.647 | 1.666 | -0.535 |
| C8 | -4.199 | 2.282 | 1.439 |
| C9 | -5.232 | 4.759 | 1.246 |
| C10 | -4.437 | 5.988 | -0.880 |
| S11 | -2.445 | 4.141 | -2.640 |
| H12 | 5.600 | -0.924 | -3.343 |
| H13 | 6.202 | -4.318 | -2.774 |
| H14 | 0.574 | -5.760 | -0.039 |
| H15 | 3.786 | -6.567 | 0.323 |
| H16 | 2.228 | -4.707 | 2.637 |
| H17 | 2.399 | 1.152 | -1.460 |
| H18 | 3.647 | 0.722 | 2.887 |
| H19 | 0.777 | 1.841 | 2.817 |
| H20 | -1.284 | -1.348 | -2.858 |
| H21 | -1.945 | -2.163 | 0.308 |
| H22 | -4.583 | 0.992 | 2.975 |
| H23 | -6.504 | 5.583 | 2.609 |
| H24 | -4.926 | 7.858 | -1.510 |

Bonds of each atom but hydrogen, with their lengths:
C1: C2 2.523, H12 2.045, H13 2.043
C2: C1 2.523, C3 2.834, C4 2.853
C3: C2 2.834, H14 2.063, H15 2.056, H16 2.057
C4: C2 2.853, N5 2.764, C6 2.900, H17 2.074
N5: C4 2.764, H18 1.913, H19 1.915
C6: C4 2.900, C7 2.827, H20 2.062, H21 2.060
C7: C6 2.827, C8 2.586, S11 3.255
C8: C7 2.586, C9 2.691, H22 2.042
C9: C8 2.691, C10 2.581, H23 2.038
C10: C9 2.581, S11 3.237, H24 2.033
S11: C7 3.255, C10 3.237

Double bond: C1=C2
Aromatic bonds: C7:C8, C7:S11, C8:C9, C9:C10, C10:S11

SMILES: C=C(C)[C@H](N)Cc1cccs1


| atom | x (bohr) | y (bohr) | z (bohr) |
| --- | --- | --- | --- |
| C1 | -1.925 | 6.604 | 0.509 |
| C2 | -1.635 | 4.438 | 2.375 |
| C3 | -1.643 | 1.839 | 1.103 |
| C4 | -4.028 | 1.428 | -0.252 |
| N5 | -5.921 | 1.083 | -1.291 |
| C6 | -1.193 | -0.307 | 2.995 |
| C7 | -1.171 | -2.936 | 1.793 |
| C8 | 0.802 | -3.181 | -0.242 |
| C9 | 0.132 | -3.105 | -2.790 |
| C10 | 1.969 | -3.231 | -4.667 |
| C11 | 4.505 | -3.434 | -4.017 |
| C12 | 5.195 | -3.518 | -1.482 |
| C13 | 3.355 | -3.391 | 0.388 |
| H14 | -0.414 | 6.571 | -0.890 |
| H15 | -3.719 | 6.482 | -0.491 |
| H16 | -1.853 | 8.418 | 1.476 |
| H17 | 0.147 | 4.611 | 3.398 |
| H18 | -3.146 | 4.496 | 3.778 |
| H19 | -0.147 | 1.789 | -0.323 |
| H20 | 0.621 | 0.055 | 3.910 |
| H21 | -2.646 | -0.226 | 4.457 |
| H22 | -3.032 | -3.340 | 1.002 |
| H23 | -0.827 | -4.331 | 3.272 |
| H24 | -1.841 | -2.942 | -3.303 |
| H25 | 1.416 | -3.173 | -6.633 |
| H26 | 5.934 | -3.535 | -5.472 |
| H27 | 7.163 | -3.694 | -0.962 |
| H28 | 3.904 | -3.470 | 2.358 |

Bonds of each atom but hydrogen, with their lengths:
C1: C2 2.874, H14 2.059, H15 2.058, H16 2.057
C2: C1 2.874, C3 2.894, H17 2.062, H18 2.063
C3: C2 2.894, C4 2.774, C6 2.896, H19 2.067
C4: C3 2.774, N5 2.187
N5: C4 2.187
C6: C3 2.896, C7 2.891, H20 2.064, H21 2.063
C7: C6 2.891, C8 2.845, H22 2.062, H23 2.062
C8: C7 2.845, C9 2.636, C13 2.638
C9: C8 2.636, C10 2.629, H24 2.045
C10: C9 2.629, C11 2.626, H25 2.043
C11: C10 2.626, C12 2.629, H26 2.042
C12: C11 2.629, C13 2.627, H27 2.043
C13: C8 2.638, C12 2.627, H28 2.047

Triple bond: C4#N5
Aromatic bonds: C8:C9, C8:C13, C9:C10, C10:C11, C11:C12, C12:C13

SMILES: CC[C@H](C#N)CCc1ccccc1